Reaction enthalpies from bond strengths (computed, gas phase, 298.15 K, bond dissociation enthalpies in kJ/mol, ±2 kJ/mol):

C1NC2CNC2CS1 + ClCl → Cl + ClC1NC2CSCNC12: ΔH -143 kJ/mol
  broken: H-C in C1NC2CNC2CS1 389, Cl-Cl in ClCl 242
  formed: H-Cl in Cl 431, C-Cl in ClC1NC2CSCNC12 343